Calculated conformers (gas phase, atoms numbered as in the SMILES, hydrogens last, from a machine-learned potential, ±0.1 kcal/mol)

**FC(F)(F)[C@@H]1CCC[C@@H]2OCC[C@@H]21**

conformer: shape | relative energy (kcal/mol)
1: F1-C2-C5-C6 -62°; C2 on C5 equatorial; O10 on C9 equatorial; C12 on C13 axial | 0.00
2: F1-C2-C5-C6 -58° | 1.74
3: F1-C2-C5-C6 -68° | 4.13
4: F1-C2-C5-C6 -54°; C2 on C5 axial; O10 on C9 axial; C12 on C13 equatorial | 5.19

**FC(F)(F)[C@@H]1CCC[C@@H]2OCC[C@H]21**

1: F1-C2-C5-C6 -55°; C2 on C5 equatorial; O10 on C9 equatorial; C12 on C13 equatorial | 0.00
2: F1-C2-C5-C6 58° | 5.06

**FC(F)(F)[C@@H]1CCC[C@H]2OCC[C@@H]12**

1: F1-C2-C5-C6 -176°; C2 on C5 equatorial; O10 on C9 axial; C12 on C13 equatorial | 0.00
2: F1-C2-C5-C6 -53°; C2 on C5 axial; O10 on C9 equatorial; C12 on C13 axial | 2.28
3: F1-C2-C5-C6 59° | 3.04
4: F1-C2-C5-C6 74° | 4.66

**FC(F)(F)[C@@H]1CCC[C@H]2OCC[C@H]12**

1: F1-C2-C5-C6 69°; C2 on C5 axial; O10 on C9 equatorial; C12 on C13 equatorial | 0.00
2: F1-C2-C5-C6 -171° | 3.40